**Calculated vibrations (isolated molecules, harmonic)**

NCc1ncccc1C1CC1, C9H12N2

Frequencies (harmonic, cm-1): 23, 64, 114, 153, 166, 220, 242, 330, 365, 449, 480, 533, 579, 614, 725, 742, 793, 816, 824, 843, 912, 922, 943, 957, 966, 996, 1055, 1066, 1082, 1099, 1104, 1133, 1152, 1183, 1188, 1205, 1221, 1246, 1284, 1303, 1375, 1399, 1406, 1462, 1473, 1484, 1493, 1518, 1617, 1638, 1682, 3036, 3074, 3144, 3146, 3153, 3173, 3186, 3210, 3233, 3246, 3500, 3571
Zero-point energy: 516 kJ/mol
Entropy at 298.15 K (vibrations below 60 cm^-1 counted as 60): 419.1 J/(mol K)
Rotational constants (GHz): 1.443, 1.044, 0.635

Nc1ccc(-c2cccnc2-c2cccs2)cc1, C15H12N2S

Frequencies (harmonic, cm-1): 14, 40, 61, 74, 105, 145, 191, 222, 241, 288, 315, 337, 374, 388, 412, 449, 470, 529, 550, 563, 581, 601, 626, 630, 652, 671, 712, 743, 763, 772, 790, 816, 831, 839, 848, 863, 872, 927, 954, 968, 972, 994, 1001, 1018, 1040, 1071, 1090, 1095, 1101, 1126, 1144, 1198, 1211, 1240, 1270, 1306, 1309, 1314, 1332, 1354, 1385, 1446, 1462, 1474, 1484, 1555, 1561, 1604, 1624, 1631, 1658, 1675, 3169, 3170, 3171, 3184, 3187, 3189, 3210, 3217, 3241, 3249, 3569, 3672
Zero-point energy: 611 kJ/mol
Entropy at 298.15 K (vibrations below 60 cm^-1 counted as 60): 509.5 J/(mol K)
Rotational constants (GHz): 0.542, 0.341, 0.226

Nc1ccc(-c2cccnc2C(F)F)cc1, C12H10F2N2

Frequencies (harmonic, cm-1): 34, 57, 78, 84, 135, 163, 229, 250, 266, 284, 357, 385, 394, 416, 426, 530, 543, 562, 582, 591, 629, 652, 666, 722, 743, 800, 822, 830, 839, 850, 884, 956, 968, 976, 1005, 1019, 1042, 1081, 1089, 1093, 1131, 1147, 1150, 1203, 1213, 1261, 1299, 1308, 1312, 1333, 1359, 1389, 1406, 1458, 1482, 1492, 1563, 1610, 1629, 1635, 1658, 1676, 3132, 3169, 3176, 3181, 3186, 3189, 3210, 3216, 3569, 3672
Zero-point energy: 523 kJ/mol
Entropy at 298.15 K (vibrations below 60 cm^-1 counted as 60): 480.4 J/(mol K)
Rotational constants (GHz): 0.987, 0.363, 0.294

Nc1ccc(-c2ncccc2C(=O)O)cc1, C12H10N2O2

Frequencies (harmonic, cm-1): 47, 54, 66, 100, 136, 170, 217, 277, 287, 296, 355, 388, 391, 418, 452, 517, 544, 572, 585, 599, 612, 633, 652, 708, 735, 768, 794, 813, 830, 834, 849, 852, 963, 978, 979, 1002, 1028, 1056, 1068, 1092, 1124, 1137, 1146, 1199, 1208, 1256, 1264, 1312, 1324, 1337, 1357, 1393, 1462, 1470, 1490, 1564, 1603, 1628, 1635, 1656, 1674, 1790, 3168, 3174, 3175, 3184, 3200, 3208, 3218, 3572, 3676, 3768
Zero-point energy: 527 kJ/mol
Entropy at 298.15 K (vibrations below 60 cm^-1 counted as 60): 479.3 J/(mol K)
Rotational constants (GHz): 0.993, 0.368, 0.288

Nc1cccnc1-c1ccc(F)cc1, C11H9FN2

Frequencies (harmonic, cm-1): 59, 69, 102, 186, 228, 271, 319, 349, 371, 411, 428, 463, 492, 533, 562, 576, 592, 642, 668, 695, 732, 783, 812, 832, 837, 862, 866, 931, 970, 984, 989, 1033, 1047, 1086, 1088, 1113, 1155, 1178, 1244, 1264, 1282, 1313, 1322, 1326, 1337, 1434, 1491, 1493, 1554, 1618, 1635, 1640, 1657, 1664, 3173, 3181, 3194, 3204, 3209, 3216, 3218, 3550, 3654
Zero-point energy: 468 kJ/mol
Entropy at 298.15 K (vibrations below 60 cm^-1 counted as 60): 432.5 J/(mol K)
Rotational constants (GHz): 1.911, 0.384, 0.333

Nc1cccnc1C(F)F, C6H6F2N2

Frequencies (harmonic, cm-1): 52, 118, 200, 211, 334, 349, 369, 407, 494, 548, 559, 590, 599, 680, 777, 786, 815, 904, 928, 990, 1060, 1075, 1088, 1120, 1161, 1256, 1263, 1314, 1343, 1378, 1401, 1501, 1509, 1628, 1644, 1680, 3145, 3179, 3190, 3210, 3583, 3690
Zero-point energy: 312 kJ/mol
Entropy at 298.15 K (vibrations below 60 cm^-1 counted as 60): 380.1 J/(mol K)
Rotational constants (GHz): 2.406, 1.096, 0.869